## Enthalpies of homolysis, computed (isolated molecules, 298.15 K, from a machine-learned potential, ±0.5 kcal/mol)

### CS(=O)(=O)C1CC(=O)N(CN)C1

| bond | radicals formed | enthalpy of homolysis (kcal/mol) |
| --- | --- | --- |
| C-S | [CH3] + NCN1CC([S](=O)=O)CC1=O | 72.1 |
| C-S | C[S](=O)=O + NCN1C[CH]CC1=O | 69.5 |
| C-N | CS(=O)(=O)C1C[N]C(=O)C1 + [CH2]N | 91.1 |
| C-N | [CH2]N1CC(S(C)(=O)=O)CC1=O + [NH2] | 81.2 |
| C-H | [CH2]S(=O)(=O)C1CC(=O)N(CN)C1 + [H] | 104.8 |
| C-H | CS(=O)(=O)[C]1CC(=O)N(CN)C1 + [H] | 98.1 |
| C-H | CS(=O)(=O)C1[CH]C(=O)N(CN)C1 + [H] | 94.3 |
| C-H | CS(=O)(=O)C1CC(=O)N([CH]N)C1 + [H] | 91.5 |
| N-H | CS(=O)(=O)C1CC(=O)N(C[NH])C1 + [H] | 100.0 |
| C-H | CS(=O)(=O)C1[CH]N(CN)C(=O)C1 + [H] | 90.7 |

### CC(=O)OCN(C)C(=O)CC(=O)O

| bond | radicals formed | enthalpy of homolysis (kcal/mol) |
| --- | --- | --- |
| C-C | [CH3] + CN(CO[C]=O)C(=O)CC(=O)O | 96.1 |
| C-O | C[C]=O + CN(C[O])C(=O)CC(=O)O | 99.9 |
| C-O | CC([O])=O + [CH2]N(C)C(=O)CC(=O)O | 83.6 |
| C-N | [CH2]OC(C)=O + C[N]C(=O)CC(=O)O | 92.9 |
| C-N | CC(=O)OC[N]C(=O)CC(=O)O + [CH3] | 93.2 |
| C-N | C[N]COC(C)=O + O=[C]CC(=O)O | 95.0 |
| C-C | CC(=O)OCN(C)[C]=O + [CH2]C(=O)O | 82.9 |
| C-C | [CH2]C(=O)N(C)COC(C)=O + O=[C]O | 90.1 |
| C-O | CC(=O)OCN(C)C(=O)C[C]=O + [OH] | 109.8 |
| C-H | [CH2]C(=O)OCN(C)C(=O)CC(=O)O + [H] | 99.2 |
| C-H | CC(=O)O[CH]N(C)C(=O)CC(=O)O + [H] | 97.7 |
| C-H | [CH2]N(COC(C)=O)C(=O)CC(=O)O + [H] | 96.4 |
| C-H | CC(=O)OCN(C)C(=O)[CH]C(=O)O + [H] | 93.5 |
| O-H | CC(=O)OCN(C)C(=O)CC([O])=O + [H] | 112.0 |

### COCC(=N)P(C)C

| bond | radicals formed | enthalpy of homolysis (kcal/mol) |
| --- | --- | --- |
| C-O | [CH3] + CP(C)C(=N)C[O] | 83.9 |
| C-O | C[O] + [CH2]C(=N)P(C)C | 76.8 |
| C-C | [CH2]OC + CP(C)[C]=N | 79.7 |
| C-P | COC[C]=N + C[P]C | 70.6 |
| C-P | COCC(=N)[P]C + [CH3] | 71.6 |
| C-H | [CH2]OCC(=N)P(C)C + [H] | 97.0 |
| C-H | CO[CH]C(=N)P(C)C + [H] | 83.3 |
| N-H | COCC(=[N])P(C)C + [H] | 86.4 |
| C-H | [CH2]P(C)C(=N)COC + [H] | 97.2 |

### C#CC=CCc1ccc(Cl)cc1

| bond | radicals formed | enthalpy of homolysis (kcal/mol) |
| --- | --- | --- |
| C-C | [C]#C + [CH]=CCc1ccc(Cl)cc1 | 139.3 |
| C-C | [CH]=CC#C + [CH2]c1ccc(Cl)cc1 | 91.6 |
| C-C | C#CC=C[CH2] + Clc1cc[c]cc1 | 85.4 |
| C-Cl | C#CC=CCc1cc[c]cc1 + [Cl] | 97.2 |
| C-H | [C]#CC=CCc1ccc(Cl)cc1 + [H] | 129.9 |
| C-H | C#C[C]=CCc1ccc(Cl)cc1 + [H] | 102.6 |
| C-H | C#CC=[C]Cc1ccc(Cl)cc1 + [H] | 110.4 |
| C-H | C#CC=C[CH]c1ccc(Cl)cc1 + [H] | 79.2 |
| C-H | C#CC=CCc1[c]cc(Cl)cc1 + [H] | 112.8 |
| C-H | C#CC=CCc1c[c]c(Cl)cc1 + [H] | 114.3 |

### O=C=NCC(=O)O

| bond | radicals formed | enthalpy of homolysis (kcal/mol) |
| --- | --- | --- |
| C-N | [N]=C=O + [CH2]C(=O)O | 86.3 |
| C-C | [CH2]N=C=O + O=[C]O | 85.3 |
| C-O | O=[C]CN=C=O + [OH] | 109.5 |
| C-H | O=C=N[CH]C(=O)O + [H] | 85.6 |
| O-H | [O]C(=O)CN=C=O + [H] | 112.1 |

### CSc1c[nH]c(O)n1

| bond | radicals formed | enthalpy of homolysis (kcal/mol) |
| --- | --- | --- |
| C-S | [CH3] + Oc1nc([S])c[nH]1 | 63.4 |
| C-S | C[S] + Oc1n[c]c[nH]1 | 92.1 |
| C-O | CSc1c[nH][c]n1 + [OH] | 119.0 |
| C-H | [CH2]Sc1c[nH]c(O)n1 + [H] | 94.9 |
| C-H | CSc1[c][nH]c(O)n1 + [H] | 115.4 |
| N-H | CSC1=C[N]C(O)=N1 + [H] | 79.5 |
| O-H | CSc1c[nH]c([O])n1 + [H] | 73.4 |